**Reaction enthalpies from bond strengths, calculated (gas phase, 298.15 K, bond dissociation enthalpies in kJ/mol, from a machine-learned potential, ±2 kJ/mol)**

Fc1ccc(CO[SiH3])cc1 + Br -> Fc1ccc(CO[SiH2]Br)cc1 + [H][H]
Broken: Si-H in Fc1ccc(CO[SiH3])cc1 388.4, Br-H in Br 364.7
Formed: Si-Br in Fc1ccc(CO[SiH2]Br)cc1 416.0, H-H in [H][H] 435.4
ΔH = 753.1 - 851.4 = -98.3 kJ/mol

N#CCO[SiH2]C1CC1 + CCl -> C + N#CC(Cl)O[SiH2]C1CC1
Broken: H-C in N#CCO[SiH2]C1CC1 368.2, C-Cl in CCl 349.7
Formed: H-C in C 438.0, C-Cl in N#CC(Cl)O[SiH2]C1CC1 294.4
ΔH = 717.9 - 732.4 = -14.5 kJ/mol

N#C[SiH2]OCC=O + OO -> N#C[SiH2]OCC(=O)O + O
Broken: C-H in N#C[SiH2]OCC=O 381.3, O-O in OO 209.5
Formed: C-O in N#C[SiH2]OCC(=O)O 462.8, H-O in O 496.4
ΔH = 590.8 - 959.2 = -368.4 kJ/mol